Heats of reaction (calculated, gas phase, 298.15 K, ±4 kJ/mol)

reaction: type | reaction enthalpy (kJ/mol)
- C#Cc1cccc(C(=O)NCC(N)=O)c1 + O ⇌ C#Cc1cccc(C(=O)NCC(=O)O)c1 + N: hydrolysis of the C(=O)-N bond | 9
- C#Cc1cccc(C(=O)NCC(N)=O)c1 + C ⇌ C#Cc1cccc(C(=O)NCC)c1 + NC=O: exchange of groups with methane | 40
- C#Cc1cccc(C(=O)NCC(N)=O)c1 + O[N+](=O)[O-] ⇌ C#Cc1cc(C(=O)NCC(N)=O)ccc1[N+](=O)[O-] + O: nitration of the aromatic ring with nitric acid | -103
- C#Cc1cccc(C(=O)NCC(N)=O)c1 + O ⇌ C#Cc1cccc(C(=O)O)c1 + NCC(N)=O: hydrolysis of the C(=O)-N bond | 22
- C#Cc1cccc(C(=O)NCC(N)=O)c1 + ClCl ⇌ C#Cc1ccc(Cl)c(C(=O)NCC(N)=O)c1 + Cl: chlorination of the aromatic ring | -110
- C#Cc1cccc(C(=O)NCC(N)=O)c1 + ClCl ⇌ C#Cc1cccc(C(=O)NC(Cl)C(N)=O)c1 + Cl: chlorination of a saturated carbon | -119
- C#Cc1cccc(C(=O)NCC(N)=O)c1 + O[N+](=O)[O-] ⇌ C#Cc1cc(C(=O)NCC(N)=O)cc([N+](=O)[O-])c1 + O: nitration of the aromatic ring with nitric acid | -118
- C#Cc1cccc(C(=O)NCC(N)=O)c1 + C ⇌ C#C + Cc1cccc(C(=O)NCC(N)=O)c1: exchange of groups with methane | 31
- C#Cc1cccc(C(=O)NCC2CC2)c1 + C ⇌ C#Cc1cccc(C)c1 + O=CNCC1CC1: exchange of groups with methane | 34
- C#Cc1cccc(C(=O)NCC2CC2)c1 + O[N+](=O)[O-] ⇌ C#Cc1cc(C(=O)NCC2CC2)ccc1[N+](=O)[O-] + O: nitration of the aromatic ring with nitric acid | -104
- C#Cc1cccc(C(=O)NCC2CC2)c1 + [H][H] ⇌ C=Cc1cccc(C(=O)NCC2CC2)c1: hydrogenation of the C#C bond to C=C | -172
- C#Cc1cccc(C(=O)NCC2CC2)c1 + ClCl ⇌ C#Cc1cccc(C(=O)NCC2CC2Cl)c1 + Cl: chlorination of a saturated carbon | -121
- C#Cc1cccc(C(=O)NCC2CC2)c1 + ClCl ⇌ C#Cc1ccc(Cl)c(C(=O)NCC2CC2)c1 + Cl: chlorination of the aromatic ring | -112
- C#Cc1cccc(C(=O)NCC2CC2)c1 + [H][H] ⇌ C#Cc1cccc(C(=O)NCC(C)C)c1: opening of the three-membered ring with hydrogen | -160
- C#Cc1cccc(C(=O)NCC2CC2)c1 + C ⇌ C#Cc1cccc(C(=O)NC)c1 + CC1CC1: exchange of groups with methane | 21
- C#Cc1cccc(C(=O)NCC2CC2)c1 + [H][H] ⇌ C#Cc1cccc(C(=O)NCCCC)c1: opening of the three-membered ring with hydrogen | -151
- C#Cc1cccc(C(=O)NCC=O)c1 + ClCl ⇌ C#Cc1cc(C(=O)NCC=O)ccc1Cl + Cl: chlorination of the aromatic ring | -118
- C#Cc1cccc(C(=O)NCC=O)c1 + O ⇌ C#Cc1cccc(C(=O)O)c1 + NCC=O: hydrolysis of the C(=O)-N bond | 24
- C#Cc1cccc(C(=O)NCC=O)c1 + C ⇌ C#Cc1cccc(C)c1 + O=CCNC=O: exchange of groups with methane | 35
- C#Cc1cccc(C(=O)NCC=O)c1 + [H][H] ⇌ C#Cc1cccc(C(=O)NCCO)c1: hydrogenation of the C=O bond | -76
- C#Cc1cccc(C(=O)NCC=O)c1 + O[N+](=O)[O-] ⇌ C#Cc1cccc(C(=O)NCC=O)c1[N+](=O)[O-] + O: nitration of the aromatic ring with nitric acid | -91
- C#Cc1cccc(C(=O)NCC=O)c1 + [H][H] ⇌ C=Cc1cccc(C(=O)NCC=O)c1: hydrogenation of the C#C bond to C=C | -172
- C#Cc1cccc(C(=O)NCC=O)c1 + O ⇌ C#Cc1cccc(C(=O)NCC(O)O)c1: hydration of the carbonyl group | -39
- C#Cc1cccc(C(=O)NCC=O)c1 + CN ⇌ C#Cc1cccc(C(=O)NCC=NC)c1 + O: imine formation with methylamine | -27
- C#Cc1cccc(C(=O)NCCC)c1 + O[N+](=O)[O-] ⇌ C#Cc1cc(C(=O)NCCC)ccc1[N+](=O)[O-] + O: nitration of the aromatic ring with nitric acid | -103
- C#Cc1cccc(C(=O)NCCC)c1 + ClCl ⇌ C#Cc1cc(C(=O)NCCC)ccc1Cl + Cl: chlorination of the aromatic ring | -118
- C#Cc1cccc(C(=O)NCCC)c1 + [H][H] ⇌ C=Cc1cccc(C(=O)NCCC)c1: hydrogenation of the C#C bond to C=C | -171
- C#Cc1cccc(C(=O)NCCC)c1 + O ⇌ C#Cc1cccc(C(=O)O)c1 + CCCN: hydrolysis of the C(=O)-N bond | 26
- C#Cc1cccc(C(=O)NCCC)c1 + ClCl ⇌ C#Cc1cccc(C(=O)NCCC)c1Cl + Cl: chlorination of the aromatic ring | -109
- C#Cc1cccc(C(=O)NCCC)c1 + O[N+](=O)[O-] ⇌ C#Cc1cccc(C(=O)NCCC)c1[N+](=O)[O-] + O: nitration of the aromatic ring with nitric acid | -99
- C#Cc1cccc(C(=O)NCCC)c1 + ClCl ⇌ C#Cc1cccc(C(=O)NC(Cl)CC)c1 + Cl: chlorination of a saturated carbon | -129
- C#Cc1cccc(C(=O)NCCC)c1 + ClCl ⇌ C#Cc1cccc(C(=O)NCCCCl)c1 + Cl: chlorination of a saturated carbon | -121
- C#Cc1cccc(C(=O)NCN(C)C)c1 + C ⇌ C#C + Cc1cccc(C(=O)NCN(C)C)c1: exchange of groups with methane | 32
- C#Cc1cccc(C(=O)NCN(C)C)c1 + O[N+](=O)[O-] ⇌ C#Cc1cc(C(=O)NCN(C)C)cc([N+](=O)[O-])c1 + O: nitration of the aromatic ring with nitric acid | -121
- C#Cc1cccc(C(=O)NCN(C)C)c1 + ClCl ⇌ C#Cc1cccc(C(=O)NCN(C)CCl)c1 + Cl: chlorination of a saturated carbon | -138
- C#Cc1cccc(C(=O)NCN(C)C)c1 + [H][H] ⇌ C=Cc1cccc(C(=O)NCN(C)C)c1: hydrogenation of the C#C bond to C=C | -171
- C#Cc1cccc(C(=O)NCN(C)C)c1 + O[N+](=O)[O-] ⇌ C#Cc1ccc([N+](=O)[O-])c(C(=O)NCN(C)C)c1 + O: nitration of the aromatic ring with nitric acid | -102
- C#Cc1cccc(C(=O)NCN(C)C)c1 + O ⇌ C#Cc1cccc(C(=O)O)c1 + CN(C)CN: hydrolysis of the C(=O)-N bond | 23
- C#Cc1cccc(C(=O)NCN(C)C)c1 + ClCl ⇌ C#Cc1cccc(C(=O)NC(Cl)N(C)C)c1 + Cl: chlorination of a saturated carbon | -138
- C#Cc1cccc(C(=O)NCN(C)C)c1 + C ⇌ C#Cc1cccc(C)c1 + CN(C)CNC=O: exchange of groups with methane | 37
- C#Cc1cccc(C(=O)NCNC(C)=O)c1 + O[N+](=O)[O-] ⇌ C#Cc1ccc([N+](=O)[O-])c(C(=O)NCNC(C)=O)c1 + O: nitration of the aromatic ring with nitric acid | -100
- C#Cc1cccc(C(=O)NCNC(C)=O)c1 + ClCl ⇌ C#Cc1cccc(C(=O)NC(Cl)NC(C)=O)c1 + Cl: chlorination of a saturated carbon | -116
- C#Cc1cccc(C(=O)NCNC(C)=O)c1 + ClCl ⇌ C#Cc1cc(C(=O)NCNC(C)=O)ccc1Cl + Cl: chlorination of the aromatic ring | -118
- C#Cc1cccc(C(=O)NCNC(C)=O)c1 + ClCl ⇌ C#Cc1cc(Cl)cc(C(=O)NCNC(C)=O)c1 + Cl: chlorination of the aromatic ring | -120
- C#Cc1cccc(C(=O)NCNC(C)=O)c1 + O ⇌ C#Cc1cccc(C(=O)NCN)c1 + CC(=O)O: hydrolysis of the C(=O)-N bond | 27
- C#Cc1cccc(C(=O)NCNC(C)=O)c1 + O[N+](=O)[O-] ⇌ C#Cc1cc(C(=O)NCNC(C)=O)cc([N+](=O)[O-])c1 + O: nitration of the aromatic ring with nitric acid | -120
- C#Cc1cccc(C(=O)NCNC(C)=O)c1 + [H][H] ⇌ C=Cc1cccc(C(=O)NCNC(C)=O)c1: hydrogenation of the C#C bond to C=C | -172
- C#Cc1cccc(C(=O)NCNC(C)=O)c1 + C ⇌ C#Cc1cccc(C(=O)NCNC=O)c1 + CC: exchange of groups with methane | 39